## Computed deprotonation enthalpies of C#CCCPc1ccc(C#N)cc1 (gas phase, 298.15 K, ±0.6 kcal/mol)

ion formed,atom,deprotonation enthalpy (kcal/mol)
[C-]#CCCPc1ccc(C#N)cc1,C,367.3